Effects of one substituent, computed (gas phase, 298.15 K, ±2 kJ/mol)

Bond dissociation enthalpy

substituent: molecule | product | bond dissociation enthalpy (kJ/mol)
hydroxymethyl: O=C1CC(CO)CN1S | O=C1[CH]C(CO)CN1S + [H] | 396.6
vinyl: C=CC1CC(=O)N(S)C1 | C=CC1[CH]C(=O)N(S)C1 + [H] | 400.4
cyclopropyl: O=C1CC(C2CC2)CN1S | O=C1[CH]C(C2CC2)CN1S + [H] | 399.2
benzyl: O=C1CC(Cc2ccccc2)CN1S | O=C1[CH]C(Cc2ccccc2)CN1S + [H] | 399.2
isopropyl: CC(C)C1CC(=O)N(S)C1 | CC(C)C1[CH]C(=O)N(S)C1 + [H] | 397.1

Hydration of the carbonyl group with O

substituent: molecule | product | reaction enthalpy (kJ/mol)
2-furyl: CP(C)CC(=O)Cc1ccco1 | CP(C)CC(O)(O)Cc1ccco1 | -26.6
4-chlorophenyl: CP(C)CC(=O)Cc1ccc(Cl)cc1 | CP(C)CC(O)(O)Cc1ccc(Cl)cc1 | -29.4
hydroxy: CP(C)CC(=O)CO | CP(C)CC(O)(O)CO | -23.1
H: CC(=O)CP(C)C | CP(C)CC(C)(O)O | -24.2
vinyl: C=CCC(=O)CP(C)C | C=CCC(O)(O)CP(C)C | -30.2